**Conformers, calculated (gas phase, atoms numbered as in the SMILES, hydrogens last, ±0.1 kcal/mol)**

C=C/C=C/C(=O)c1ccc(C)cc1:

conformer: shape, relative energy (kcal/mol)
1: C1-C2-C3-C4 -179°; C3-C4-C5-O6 9°; C4-C5-C7-C8 15°, 0.00
2: C1-C2-C3-C4 -179°; C3-C4-C5-O6 -152°; C4-C5-C7-C8 -149°, 0.87
3: C1-C2-C3-C4 31°; C3-C4-C5-O6 9°; C4-C5-C7-C8 14°, 3.04
4: C1-C2-C3-C4 29°; C3-C4-C5-O6 150°; C4-C5-C7-C8 -34°, 3.95
5: C1-C2-C3-C4 29°; C3-C4-C5-O6 151°; C4-C5-C7-C8 -34°, 3.98

C=C/C=C\C(=O)c1ccc(C)cc1:

1: C1-C2-C3-C4 -180°; C3-C4-C5-O6 20°; C4-C5-C7-C8 18°, 0.00
2: C1-C2-C3-C4 -180°; C3-C4-C5-O6 -131°; C4-C5-C7-C8 -162°, 1.42
3: C1-C2-C3-C4 -38°; C3-C4-C5-O6 123°; C4-C5-C7-C8 168°, 4.44
4: C1-C2-C3-C4 -39°; C3-C4-C5-O6 123°; C4-C5-C7-C8 171°, 4.45